Conformers (computed, isolated molecules, atoms numbered as in the SMILES, hydrogens last, ±0.1 kcal/mol):

ON[C@H]1CC[C@@H](F)C[C@@H](NC[C@H]2CCCSC2)N1

conformer,shape,energy above the lowest (kcal/mol)
1,H19-O1-N2-C3 124°; O1-N2-C3-C4 55°; C8-C9-N10-C11 -72°; C9-N10-C11-C12 -169°; N10-C11-C12-C13 175°; C11 on C12 equatorial,0.00
2,H19-O1-N2-C3 126°; O1-N2-C3-C4 -69°; C8-C9-N10-C11 66°; C9-N10-C11-C12 176°; N10-C11-C12-C13 -63°; C11 on C12 equatorial,0.82
3,H19-O1-N2-C3 127°; O1-N2-C3-C4 -68°; C8-C9-N10-C11 66°; C9-N10-C11-C12 -101°; N10-C11-C12-C13 178°; C11 on C12 equatorial,1.18
4,H19-O1-N2-C3 127°; O1-N2-C3-C4 -70°; C8-C9-N10-C11 -175°; C9-N10-C11-C12 64°; N10-C11-C12-C13 143°; C11 on C12 equatorial,2.05
5,H19-O1-N2-C3 124°; O1-N2-C3-C4 52°; C8-C9-N10-C11 62°; C9-N10-C11-C12 -173°; N10-C11-C12-C13 64°; C11 on C12 equatorial,3.28

NC(=O)[C@H](O)/C=C/C(F)F

conformer,shape,energy above the lowest (kcal/mol)
1,H11-N1-C2-O3 4°; N1-C2-C4-O5 174°; C2-C4-O5-H14 8°; C2-C4-C6-C7 -108°; C6-C7-C8-F9 -115°; hydrogen bond O5-H···O3 1.96 Å,0.00
2,H11-N1-C2-O3 -1°; N1-C2-C4-O5 -173°; C2-C4-O5-H14 -5°; C2-C4-C6-C7 119°; C6-C7-C8-F9 -3°; hydrogen bond O5-H···O3 1.95 Å,1.00
3,H11-N1-C2-O3 4°; N1-C2-C4-O5 173°; C2-C4-O5-H14 8°; C2-C4-C6-C7 -113°; C6-C7-C8-F9 123°; hydrogen bond O5-H···O3 1.96 Å,1.48
4,H11-N1-C2-O3 -6°; N1-C2-C4-O5 12°; C2-C4-O5-H14 88°; C2-C4-C6-C7 129°; C6-C7-C8-F9 -8°,2.08
5,H11-N1-C2-O3 176°; N1-C2-C4-O5 -164°; C2-C4-O5-H14 -17°; C2-C4-C6-C7 0°; C6-C7-C8-F9 121°; hydrogen bond O5-H···O3 2.00 Å,2.29